Bond dissociation enthalpy by substituent (computed, gas phase, 298.15 K, ±2 kJ/mol):

| substituent | molecule | product | bond dissociation enthalpy (kJ/mol) |
| --- | --- | --- | --- |
| formyl | [N-]=[N+]=NC(=O)CC(=O)OCC=O | [N-]=[N+]=NC(=O)CC([O])=O + [CH2]C=O | 342.2 |
| acetyl | CC(=O)COC(=O)CC(=O)N=[N+]=[N-] | [CH2]C(C)=O + [N-]=[N+]=NC(=O)CC([O])=O | 351.3 |
| carboxy | [N-]=[N+]=NC(=O)CC(=O)OCC(=O)O | [N-]=[N+]=NC(=O)CC([O])=O + [CH2]C(=O)O | 353.8 |
| trifluoromethyl | [N-]=[N+]=NC(=O)CC(=O)OCC(F)(F)F | [N-]=[N+]=NC(=O)CC([O])=O + [CH2]C(F)(F)F | 373.3 |
| H | COC(=O)CC(=O)N=[N+]=[N-] | [CH3] + [N-]=[N+]=NC(=O)CC([O])=O | 374.2 |
| amino | [N-]=[N+]=NC(=O)CC(=O)OCN | [N-]=[N+]=NC(=O)CC([O])=O + [CH2]N | 378.0 |
| benzyl | [N-]=[N+]=NC(=O)CC(=O)OCCc1ccccc1 | [N-]=[N+]=NC(=O)CC([O])=O + [CH2]Cc1ccccc1 | 393.9 |

| substituent | molecule | product | bond dissociation enthalpy (kJ/mol) |
| --- | --- | --- | --- |
| vinyl | C=CCCc1cccc(OC(C)=O)c1 | C=C[CH]Cc1cccc(OC(C)=O)c1 + [H] | 361.0 |
| ethynyl | C#CCCc1cccc(OC(C)=O)c1 | C#C[CH]Cc1cccc(OC(C)=O)c1 + [H] | 375.5 |
| phenyl | CC(=O)Oc1cccc(CCc2ccccc2)c1 | CC(=O)Oc1cccc(C[CH]c2ccccc2)c1 + [H] | 376.4 |
| formyl | CC(=O)Oc1cccc(CCC=O)c1 | CC(=O)Oc1cccc(C[CH]C=O)c1 + [H] | 379.6 |
| amino | CC(=O)Oc1cccc(CCN)c1 | CC(=O)Oc1cccc(C[CH]N)c1 + [H] | 382.8 |
| dimethylamino | CC(=O)Oc1cccc(CCN(C)C)c1 | CC(=O)Oc1cccc(C[CH]N(C)C)c1 + [H] | 383.6 |
| acetyl | CC(=O)CCc1cccc(OC(C)=O)c1 | CC(=O)[CH]Cc1cccc(OC(C)=O)c1 + [H] | 386.1 |
| cyano | CC(=O)Oc1cccc(CCC#N)c1 | CC(=O)Oc1cccc(C[CH]C#N)c1 + [H] | 392.0 |
| methylthio | CSCCc1cccc(OC(C)=O)c1 | CS[CH]Cc1cccc(OC(C)=O)c1 + [H] | 393.0 |
| mercapto | CC(=O)Oc1cccc(CCS)c1 | CC(=O)Oc1cccc(C[CH]S)c1 + [H] | 396.2 |
| methoxy | COCCc1cccc(OC(C)=O)c1 | CO[CH]Cc1cccc(OC(C)=O)c1 + [H] | 397.0 |
| methoxycarbonyl | COC(=O)CCc1cccc(OC(C)=O)c1 | COC(=O)[CH]Cc1cccc(OC(C)=O)c1 + [H] | 399.1 |
| carboxy | CC(=O)Oc1cccc(CCC(=O)O)c1 | CC(=O)Oc1cccc(C[CH]C(=O)O)c1 + [H] | 400.3 |
| hydroxy | CC(=O)Oc1cccc(CCO)c1 | CC(=O)Oc1cccc(C[CH]O)c1 + [H] | 401.5 |
| carbamoyl | CC(=O)Oc1cccc(CCC(N)=O)c1 | CC(=O)Oc1cccc(C[CH]C(N)=O)c1 + [H] | 403.7 |
| nitro | CC(=O)Oc1cccc(CC[N+](=O)[O-])c1 | CC(=O)Oc1cccc(C[CH][N+](=O)[O-])c1 + [H] | 406.6 |
| cyclopropyl | CC(=O)Oc1cccc(CCC2CC2)c1 | CC(=O)Oc1cccc(C[CH]C2CC2)c1 + [H] | 407.5 |
| acetamido | CC(=O)NCCc1cccc(OC(C)=O)c1 | CC(=O)N[CH]Cc1cccc(OC(C)=O)c1 + [H] | 408.4 |
| chloro | CC(=O)Oc1cccc(CCCl)c1 | CC(=O)Oc1cccc(C[CH]Cl)c1 + [H] | 411.0 |
| acetoxy | CC(=O)OCCc1cccc(OC(C)=O)c1 | CC(=O)O[CH]Cc1cccc(OC(C)=O)c1 + [H] | 413.1 |
| methyl | CCCc1cccc(OC(C)=O)c1 | C[CH]Cc1cccc(OC(C)=O)c1 + [H] | 413.5 |
| ethyl | CCCCc1cccc(OC(C)=O)c1 | CC[CH]Cc1cccc(OC(C)=O)c1 + [H] | 414.3 |
| isopropyl | CC(=O)Oc1cccc(CCC(C)C)c1 | CC(=O)Oc1cccc(C[CH]C(C)C)c1 + [H] | 415.4 |
| bromo | CC(=O)Oc1cccc(CCBr)c1 | CC(=O)Oc1cccc(C[CH]Br)c1 + [H] | 415.6 |
| aminomethyl | CC(=O)Oc1cccc(CCCN)c1 | CC(=O)Oc1cccc(C[CH]CN)c1 + [H] | 416.3 |
| hydroxymethyl | CC(=O)Oc1cccc(CCCO)c1 | CC(=O)Oc1cccc(C[CH]CO)c1 + [H] | 417.2 |
| tert-butyl | CC(=O)Oc1cccc(CCC(C)(C)C)c1 | CC(=O)Oc1cccc(C[CH]C(C)(C)C)c1 + [H] | 417.6 |
| methylsulfonyl | CC(=O)Oc1cccc(CCS(C)(=O)=O)c1 | CC(=O)Oc1cccc(C[CH]S(C)(=O)=O)c1 + [H] | 417.7 |
| fluoro | CC(=O)Oc1cccc(CCF)c1 | CC(=O)Oc1cccc(C[CH]F)c1 + [H] | 418.9 |
| H | CCc1cccc(OC(C)=O)c1 | [CH2]Cc1cccc(OC(C)=O)c1 + [H] | 425.9 |
| trifluoromethyl | CC(=O)Oc1cccc(CCC(F)(F)F)c1 | CC(=O)Oc1cccc(C[CH]C(F)(F)F)c1 + [H] | 429.0 |